Enthalpies of isomers (calculated, isolated molecules, 298.15 K):

C15H23BN4O4 (±1.4 kJ/mol)

isomer	ΔH relative to the lowest isomer listed (kJ/mol)
NCc1ccnc(NCB(O)O)c1CC(=O)[C@H]1CCC[C@H]1/C=N/O	0.0
NCc1ccnc(NCB(O)O)c1CC(=O)[C@H]1CCC[C@@H]1/C=N\O	3.0
NCc1ccnc(NCB(O)O)c1CC(=O)[C@H]1CCC[C@@H]1/C=N/O	15.8
NCc1ccnc(NCB(O)O)c1CC(=O)[C@H]1CCC[C@H]1/C=N\O	16.8

C7H9FO4 (±2 kJ/mol)

isomer	ΔH relative to the lowest isomer listed (kJ/mol)
O=C(O)C[C@H]1C(=O)OC[C@@H]1CF	0.0
C=C[C@H](F)OC(=O)CCC(=O)O	43.6
COC(=O)[C@H]1C(=O)OC[C@@H]1CF	55.8
C=C[C@H](F)OC(=O)COC(C)=O	93.2
COC(=O)[C@H](O)/C=C/C(=O)CF	160.6

C8H6BrClN2O2 (±1 kJ/mol)

isomer	ΔH relative to the lowest isomer listed (kJ/mol)
NC(=O)c1cc(Cl)c(Br)c(/C=N/O)c1	0.0
NC(=O)c1cc(Cl)c(Br)c(/C=N\O)c1	9.1

C7H6BrNO2 (±0.9 kJ/mol)

isomer	ΔH relative to the lowest isomer listed (kJ/mol)
O=C(CBr)/N=C/c1ccco1	0.0
O=C(CBr)/N=C\c1ccco1	5.7

C11H13NO (±1 kJ/mol)

isomer	ΔH relative to the lowest isomer listed (kJ/mol)
C=CC[C@H]1N[C@@H]1Oc1ccccc1	0.0
C=CC[C@H]1N[C@H]1Oc1ccccc1	1.2

C9H16O2 (±0.9 kJ/mol)

isomer	ΔH relative to the lowest isomer listed (kJ/mol)
C=CC[C@H](O)[C@@H](O)CC1CC1	0.0
C=CC[C@H](O)[C@H](O)CC1CC1	2.6

C6H11FN2O (±1.9 kJ/mol)

isomer	ΔH relative to the lowest isomer listed (kJ/mol)
NC(=O)N1CCC(F)CC1	0.0
C=C[C@H](N)C(=O)NCCF	113.9
N[C@H](F)C(=O)NCC1CC1	122.8
CC(=O)NN1CC[C@H](F)C1	149.5
CC(=O)N[C@H]1CCN(F)C1	222.9
CC(=O)N1CCN(F)CC1	242.0

C16H20N4S (±1.3 kJ/mol)

isomer	ΔH relative to the lowest isomer listed (kJ/mol)
CC(C)/C(=N\c1ccc2cnncc2c1)N1CCC[C@H]1S	0.0
CC(C)/C(=N/c1ccc2cnncc2c1)N1CCC[C@H]1S	5.5